## Conformers of C[S@@](=O)[C@H](C=O)/C=C\CC(=O)O (calculated, isolated molecules, atoms numbered as in the SMILES, hydrogens last, from a machine-learned potential, ±0.4 kJ/mol)

conformer	shape	relative energy (kJ/mol)
1	C1-S2-C4-C5 81°; S2-C4-C5-O6 -23°; S2-C4-C7-C8 -85°; C7-C8-C9-C10 122°; C8-C9-C10-O11 98°; hydrogen bond O12-H···O3 1.71 Å	0.0
2	C1-S2-C4-C5 89°; S2-C4-C5-O6 -101°; S2-C4-C7-C8 -73°; C7-C8-C9-C10 104°; C8-C9-C10-O11 1°	7.5
3	C1-S2-C4-C5 -59°; S2-C4-C5-O6 80°; S2-C4-C7-C8 73°; C7-C8-C9-C10 -121°; C8-C9-C10-O11 -88°; hydrogen bond O12-H···O3 1.74 Å	8.9
4	C1-S2-C4-C5 78°; S2-C4-C5-O6 -94°; S2-C4-C7-C8 -86°; C7-C8-C9-C10 -77°; C8-C9-C10-O11 39°	9.1